# Computed conformers (isolated molecules, atoms numbered as in the SMILES, hydrogens last, from a machine-learned potential, ±0.1 kcal/mol)

## CC(C)(C=O)CO

conformer: shape | ΔE (kcal/mol)
- 1: C1-C2-C4-O5 120°; C1-C2-C6-O7 -58°; C2-C6-O7-H17 -68°; hydrogen bond O7-H···O5 2.17 Å | 0.00
- 2: C1-C2-C4-O5 -121°; C1-C2-C6-O7 -61°; C2-C6-O7-H17 -179° | 2.37
- 3: C1-C2-C4-O5 119°; C1-C2-C6-O7 61°; C2-C6-O7-H17 -83° | 3.08
- 4: C1-C2-C4-O5 -124°; C1-C2-C6-O7 58°; C2-C6-O7-H17 176° | 3.38

17
CC(C)(C=O)CO conformer 1, 0.00 kcal/mol
C 0.827 1.266 0.273
C 0.119 -0.069 0.046
C 1.108 -1.104 -0.492
C -0.372 -0.565 1.385
O -1.529 -0.775 1.669
C -1.053 0.079 -0.921
O -2.014 1.019 -0.491
H 0.119 2.031 0.586
H 1.299 1.592 -0.654
H 1.606 1.171 1.031
H 0.619 -2.060 -0.684
H 1.542 -0.748 -1.426
H 1.922 -1.271 0.213
H 0.423 -0.735 2.137
H -0.676 0.434 -1.880
H -1.511 -0.902 -1.080
H -2.431 0.636 0.286

17
CC(C)(C=O)CO conformer 2, 2.37 kcal/mol
C 1.309 0.484 0.651
C -0.073 -0.022 0.232
C -1.003 1.165 -0.027
C -0.644 -0.808 1.387
O -0.985 -1.965 1.344
C 0.021 -0.920 -0.990
O 0.557 -0.149 -2.058
H 1.994 -0.345 0.830
H 1.723 1.108 -0.138
H 1.241 1.078 1.563
H -0.596 1.779 -0.826
H -1.997 0.827 -0.324
H -1.101 1.780 0.868
H -0.739 -0.229 2.327
H 0.662 -1.776 -0.765
H -0.972 -1.301 -1.240
H 0.602 -0.707 -2.835

17
CC(C)(C=O)CO conformer 3, 3.08 kcal/mol
C -0.500 1.381 -0.121
C 0.114 0.017 0.202
C 1.464 -0.122 -0.502
C 0.365 -0.027 1.690
O -0.125 -0.820 2.457
C -0.826 -1.119 -0.193
O -1.100 -1.131 -1.587
H -1.487 1.489 0.331
H -0.591 1.501 -1.200
H 0.133 2.189 0.247
H 1.938 -1.073 -0.255
H 1.318 -0.084 -1.580
H 2.139 0.685 -0.214
H 1.064 0.751 2.059
H -0.358 -2.075 0.037
H -1.746 -1.058 0.390
H -1.802 -0.504 -1.762

17
CC(C)(C=O)CO conformer 4, 3.38 kcal/mol
C -0.386 0.834 1.232
C 0.233 -0.015 0.117
C 0.984 0.845 -0.885
C 1.160 -1.012 0.778
O 2.333 -1.142 0.530
C -0.857 -0.835 -0.571
O -1.837 0.056 -1.079
H -0.900 0.209 1.964
H -1.110 1.525 0.808
H 0.386 1.405 1.747
H 1.476 0.227 -1.634
H 0.289 1.519 -1.383
H 1.751 1.432 -0.385
H 0.681 -1.644 1.552
H -0.411 -1.421 -1.380
H -1.306 -1.527 0.150
H -2.487 -0.456 -1.562

## CC(C)(C=O)CS(C)(=O)=O

- 1: C1-C2-C4-O5 -121°; C1-C2-C6-S7 -63°; C2-C6-S7-C8 -180° | 0.00
- 2: C1-C2-C4-O5 87°; C1-C2-C6-S7 -173°; C2-C6-S7-C8 111° | 0.13
- 3: C1-C2-C4-O5 128°; C1-C2-C6-S7 73°; C2-C6-S7-C8 89° | 1.15
- 4: C1-C2-C4-O5 25°; C1-C2-C6-S7 58°; C2-C6-S7-C8 163° | 1.48
- 5: C1-C2-C4-O5 -6°; C1-C2-C6-S7 89°; C2-C6-S7-C8 -55° | 2.33

## CC(C)(CBr)C(=O)O

- 1: C1-C2-C4-Br5 -64°; C1-C2-C6-O7 -10°; C2-C6-O8-H17 180° | 0.00
- 2: C1-C2-C4-Br5 62°; C1-C2-C6-O7 120°; C2-C6-O8-H17 -180° | 0.34
- 3: C1-C2-C4-Br5 63°; C1-C2-C6-O7 -115°; C2-C6-O8-H17 -179° | 0.79
- 4: C1-C2-C4-Br5 169°; C1-C2-C6-O7 -9°; C2-C6-O8-H17 -7° | 4.78
- 5: C1-C2-C4-Br5 62°; C1-C2-C6-O7 119°; C2-C6-O8-H17 0° | 5.52

17
CC(C)(CBr)C(=O)O conformer 1, 0.00 kcal/mol
C 1.201 -0.214 1.100
C 0.069 0.044 0.118
C -0.136 1.556 -0.066
C -1.255 -0.527 0.612
Br -1.231 -2.466 0.778
C 0.423 -0.546 -1.236
O 1.501 -0.971 -1.553
O -0.621 -0.504 -2.092
H 0.952 0.226 2.066
H 1.372 -1.280 1.233
H 2.124 0.233 0.738
H 0.775 2.017 -0.445
H -0.948 1.764 -0.761
H -0.371 2.011 0.896
H -2.066 -0.305 -0.072
H -1.482 -0.146 1.604
H -0.307 -0.891 -2.919

17
CC(C)(CBr)C(=O)O conformer 2, 0.34 kcal/mol
C -0.788 1.267 -0.322
C 0.044 0.045 0.075
C -0.774 -0.891 0.968
C 1.358 0.449 0.738
Br 1.094 1.441 2.392
C 0.438 -0.705 -1.187
O 1.565 -0.915 -1.556
O -0.636 -1.130 -1.883
H -1.074 1.817 0.571
H -0.217 1.934 -0.968
H -1.687 0.957 -0.848
H -1.678 -1.208 0.454
H -0.198 -1.777 1.238
H -1.051 -0.371 1.882
H 1.943 1.098 0.096
H 1.950 -0.418 1.006
H -0.288 -1.592 -2.657

17
CC(C)(CBr)C(=O)O conformer 3, 0.79 kcal/mol
C -1.041 -1.115 -0.016
C 0.083 -0.077 0.048
C 1.423 -0.749 0.313
C -0.221 1.008 1.083
Br -0.352 0.317 2.898
C 0.148 0.627 -1.302
O 1.063 0.573 -2.078
O -0.975 1.333 -1.562
H -1.081 -1.665 0.922
H -2.006 -0.642 -0.186
H -0.851 -1.823 -0.822
H 1.649 -1.459 -0.479
H 2.229 -0.017 0.346
H 1.387 -1.276 1.264
H -1.173 1.489 0.888
H 0.570 1.753 1.117
H -0.850 1.724 -2.436

17
CC(C)(CBr)C(=O)O conformer 4, 4.78 kcal/mol
C 1.379 -0.783 -0.490
C 0.123 -0.065 0.008
C -0.959 -1.097 0.330
C -0.293 0.870 -1.130
Br -2.056 1.705 -0.961
C 0.487 0.697 1.289
O 1.538 0.563 1.852
O -0.450 1.513 1.805
H 1.138 -1.377 -1.371
H 2.166 -0.075 -0.743
H 1.764 -1.438 0.286
H -0.587 -1.795 1.079
H -1.870 -0.639 0.709
H -1.211 -1.659 -0.569
H -0.359 0.308 -2.057
H 0.403 1.694 -1.250
H -1.213 1.579 1.214

## CC(C)(CBr)C(F)(F)F

- 1: C1-C2-C4-Br5 -63°; C1-C2-C6-F7 60° | 0.00
- 2: C1-C2-C4-Br5 -172°; C1-C2-C6-F7 56° | 1.74

17
CC(C)(CBr)C(F)(F)F conformer 1, 0.00 kcal/mol
C -1.210 0.181 -0.931
C 0.001 -0.000 -0.019
C 1.298 0.242 -0.786
C -0.093 0.887 1.224
Br -0.106 2.783 0.799
C 0.006 -1.438 0.495
F 0.084 -2.323 -0.504
F 1.043 -1.676 1.310
F -1.105 -1.728 1.187
H -2.141 0.005 -0.394
H -1.157 -0.506 -1.773
H -1.221 1.198 -1.316
H 1.299 1.254 -1.181
H 2.167 0.123 -0.140
H 1.384 -0.454 -1.618
H -1.012 0.707 1.771
H 0.762 0.744 1.877

17
CC(C)(CBr)C(F)(F)F conformer 2, 1.74 kcal/mol
C 0.735 1.363 0.095
C -0.005 0.021 0.019
C -0.888 -0.160 1.249
C -0.813 0.059 -1.276
Br -2.069 -1.400 -1.556
C 1.042 -1.088 -0.022
F 1.866 -1.011 1.033
F 1.807 -1.004 -1.120
F 0.510 -2.310 -0.006
H 1.358 1.524 -0.784
H 0.008 2.170 0.157
H 1.367 1.403 0.979
H -1.645 0.623 1.264
H -1.393 -1.123 1.237
H -0.294 -0.083 2.157
H -0.164 0.060 -2.146
H -1.424 0.955 -1.280